# Electron affinities of radicals (calculated, gas phase, 298.15 K, ±0.5 kcal/mol)

radical: anion; electron affinity (kcal/mol)
C[C](CC(C)C)C(N)=O: C[C-](CC(C)C)C(N)=O; 30.2
CCCC(=O)NCC[NH]: CCCC(=O)NCC[NH-]; 33.5
CC[CH]C(=O)NCCN: CC[CH-]C(=O)NCCN; 36.3
C[C](C#N)CC[N+](=O)[O-]: C[C-](C#N)CC[N+](=O)[O-]; 41.7
CCC1CCCC([O])C1: CCC1CCCC([O-])C1; 45.5
O=C1CC(F)CCN1[S]: O=C1CC(F)CCN1[S-]; 51.0
O=C1[CH]C(F)CCN1S: O=C1[CH-]C(F)CCN1S; 54.4
NC(=O)c1ccc([S])s1: NC(=O)c1ccc([S-])s1; 63.5
CCCC(=O)[N]CCN: CCCC(=O)[N-]CCN; 65.4
CC(C)CC(C)C([NH])=O: CC(C)CC(C)C([NH-])=O; 66.9
[NH]C(=O)c1ccc(S)s1: [NH-]C(=O)c1ccc(S)s1; 76.6
[O]B(O)C1COOO1: [O-]B(O)C1COOO1; 82.6